Geometry, calculated (isolated molecules, Å, at the energy minimum)

CC(C)(C)CC(=O)SCC(N)=O, C8H15NO2S

27
CC(C)(C)CC(=O)SCC(N)=O
H 0.2237 -1.7535 -3.0475
H 2.4904 -1.8641 -0.0677
O -2.9742 2.8068 2.0900
H 1.1713 -2.9669 0.3366
C -0.9030 -1.4497 -0.5844
S -0.7187 2.1836 -0.5411
H 1.8919 -2.0268 -2.5296
H -1.2979 4.0901 0.7134
C -1.8155 2.4601 1.9763
C 0.8469 -2.1177 -2.2299
C 0.5772 -1.3387 -0.9440
H 1.2777 -1.3831 1.1164
H -0.3092 1.1686 2.5059
C 0.5844 1.0748 -0.1006
H 0.6288 -3.1759 -2.0831
N -1.2494 1.4677 2.7030
H 2.0359 0.2081 -1.3577
H 0.1265 3.2533 1.3982
H -1.1800 -2.4983 -0.4717
H 0.4694 0.4629 -2.1387
C -0.8747 3.1292 0.9887
H -1.8386 0.9379 3.3187
C 1.4297 -1.9185 0.1816
C 0.9553 0.1334 -1.2182
O 1.1127 1.0715 0.9919
H -1.5331 -1.0137 -1.3609
H -1.1278 -0.9410 0.3543

Rotational constants (GHz): 1.522, 0.439, 0.419

Cc1ccc2ccc(C(N)=O)cc2n1, C11H10N2O

24
Cc1ccc2ccc(C(N)=O)cc2n1
C 0.2409 -2.0412 -1.3401
H 0.1119 -1.9513 -3.4684
H -0.5691 2.8579 4.2024
H 0.4536 -1.4728 3.2481
H -1.1110 0.3245 -4.4179
H -1.0655 2.6111 2.5750
C 0.2115 -1.2815 -0.1465
N -0.4540 2.3717 3.3315
H 0.6308 0.5394 -4.5137
C 0.0259 0.1137 -0.2709
H 0.5100 -2.9191 1.2272
C 0.3634 -1.8504 1.1407
H -0.1260 1.9760 0.7600
H 0.3784 -3.1133 -1.2888
O 0.5709 0.6922 4.4414
C 0.1262 0.3352 2.1384
C -0.0835 0.0094 -2.5655
C 0.1009 1.1289 3.4074
C -0.0141 0.9092 0.8966
N -0.1171 0.7422 -1.4756
C -0.2419 0.7074 -3.8824
C 0.3278 -1.0604 2.2580
C 0.0948 -1.4022 -2.5372
H -0.3647 1.7736 -3.7197

Rotational constants (GHz): 1.742, 0.399, 0.327

CO[C@@H]1CC[C@](CN/C=N/O)(NC(=O)N[C@@H]2CCCCSC2)NC1, C15H29N5O3S

53
CO[C@@H]1CC[C@](CN/C=N/O)(NC(=O)N[C@@H]2CCCCSC2)NC1
H -1.4346 -1.1575 -2.6638
H -1.0888 3.4556 0.1571
H -0.1295 1.8767 -1.2969
H -4.8469 3.7347 1.3735
C 3.0041 -0.1265 1.9593
C -3.0609 0.1574 -4.1152
N -0.6345 -0.4321 -0.2098
N -1.8980 0.6351 -3.5798
N -3.4726 -1.0398 -3.9260
H -0.0966 -0.0046 -2.7604
C -1.4419 0.3750 -1.1435
H 5.1718 -0.6512 -0.0193
O -4.6572 -1.2354 -4.6921
H -1.0728 -1.2576 0.1616
N 1.3229 -1.3252 0.6290
C 2.7446 -1.2258 0.9286
O -2.9984 2.9174 1.8261
C 4.5124 -2.6464 2.1872
H -4.3152 0.7188 0.7713
H -3.1379 -0.8873 -0.7530
H 4.6978 -3.6795 2.4864
N -1.1168 1.7875 -1.0837
O 1.3914 0.4293 -0.8190
H 2.4082 0.7427 1.6883
H -4.3432 3.7474 3.0768
H 2.6974 -0.4681 2.9502
C -2.9050 0.1797 -0.7582
H 2.4360 -3.0525 1.9931
H -4.8745 -2.1460 -4.4886
H -1.8540 1.6343 -3.4693
C 0.7337 -0.3824 -0.1807
C -2.8383 2.2930 0.5675
H 6.0247 -2.7578 0.6510
C -1.1658 -0.1072 -2.5764
S 4.7346 0.4575 2.0614
H 0.7474 -1.7386 1.3442
H 3.2092 -0.9352 -0.0089
C 5.6229 -0.6793 0.9699
C -1.3694 2.4057 0.2149
H 3.3076 -3.2480 0.4888
H 6.6057 -0.2194 0.8703
C -4.3451 3.1637 2.1608
H -0.7891 1.9449 1.0244
H 4.3666 -2.0818 3.1101
H -4.9022 2.2399 2.3336
C 5.7566 -2.1106 1.4909
C 3.2235 -2.6124 1.3727
H -3.5131 0.6229 -1.5455
C -3.2474 0.8272 0.5799
H 6.5836 -2.1525 2.2012
H -2.7138 0.3404 1.4001
H -3.6107 0.8434 -4.7520
H -3.4282 2.8303 -0.1879

Rotational constants (GHz): 0.305, 0.097, 0.081